## Reaction energies (calculated, gas phase, 298.15 K, machine-learned potential, ±3 kJ/mol)

reaction: type | reaction enthalpy (kJ/mol) | Gibbs energy of reaction (kJ/mol) | log10 K
- COC1CCCC(OC(C)=O)N1 + chlorine, ClCl ⇌ COC1CCC(Cl)C(OC(C)=O)N1 + hydrogen chloride, Cl: chlorination of a saturated carbon | -119 | -116 | 20.3
- COC1CCCC(OC(C)=O)N1 + water, O ⇌ acetic acid, CC(=O)O + COC1CCCC(O)N1: hydrolysis of the C(=O)-O bond | 5 | 1 | -0.1
- COC1CCCC(OC(C)=O)N1 + methane, C ⇌ ethane, CC + COC1CCCC(OC=O)N1: exchange of groups with methane | 38 | 39 | -6.8
- COC1CCCC(OC(C)=O)N1 + chlorine, ClCl ⇌ COC1NC(OC(C)=O)CCC1Cl + hydrogen chloride, Cl: chlorination of a saturated carbon | -129 | -124 | 21.8
- COC1CCCC(S(C)(=O)=O)N1 + chlorine, ClCl ⇌ CS(=O)(=O)C1CCCC(OCCl)N1 + hydrogen chloride, Cl: chlorination of a saturated carbon | -128 | -125 | 21.9
- COC1CCCC(S(C)(=O)=O)N1 + chlorine, ClCl ⇌ COC1CCC(Cl)C(S(C)(=O)=O)N1 + hydrogen chloride, Cl: chlorination of a saturated carbon | -112 | -111 | 19.4
- COC1CCCC(SC)N1 + hydrogen peroxide, OO ⇌ COC1CCCC(S(C)=O)N1 + water, O: oxidation of the sulfur atom with hydrogen peroxide | -222 | -214 | 37.5
- COC1CCCC(SC)N1 + chlorine, ClCl ⇌ COC1NC(SC)CCC1Cl + hydrogen chloride, Cl: chlorination of a saturated carbon | -111 | -109 | 19.1
- COC1CCCC(SC)N1 + chlorine, ClCl ⇌ COC1CCC(Cl)C(SC)N1 + hydrogen chloride, Cl: chlorination of a saturated carbon | -127 | -125 | 21.8
- COC1CCCC([N+](=O)[O-])N1 + chlorine, ClCl ⇌ COC1(Cl)CCCC([N+](=O)[O-])N1 + hydrogen chloride, Cl: chlorination of a saturated carbon | -135 | -132 | 23.2
- COC1CCCC([N+](=O)[O-])N1 + 3 hydrogen, [H][H] ⇌ COC1CCCC(N)N1 + 2 water, O: reduction of the nitro group with hydrogen | -431 | -419 | 73.4
- COC1CCCC([N+](=O)[O-])N1 + chlorine, ClCl ⇌ COC1NC([N+](=O)[O-])CCC1Cl + hydrogen chloride, Cl: chlorination of a saturated carbon | -107 | -108 | 18.9
- COC1CCCCN1 + chlorine, ClCl ⇌ COC1NCCCC1Cl + hydrogen chloride, Cl: chlorination of a saturated carbon | -128 | -125 | 21.8
- COC1CCCCN1 + chlorine, ClCl ⇌ COC1CC(Cl)CCN1 + hydrogen chloride, Cl: chlorination of a saturated carbon | -132 | -130 | 22.8
- CS(=O)(=O)C1CCCC(C(=O)O)N1 + chlorine, ClCl ⇌ CS(=O)(=O)C1(Cl)CCCC(C(=O)O)N1 + hydrogen chloride, Cl: chlorination of a saturated carbon | -130 | -126 | 22.0
- CS(=O)(=O)C1CCCC(C(=O)O)N1 + methylamine, CN ⇌ CNC(=O)C1CCCC(S(C)(=O)=O)N1 + water, O: condensation of the acid with methylamine | -37 | -33 | 5.8
- CS(=O)(=O)C1CCCC(C(=O)O)N1 + chlorine, ClCl ⇌ CS(=O)(=O)C1CCC(Cl)C(C(=O)O)N1 + hydrogen chloride, Cl: chlorination of a saturated carbon | -121 | -117 | 20.5
- CS(=O)(=O)C1CCCC(C(=O)O)N1 ⇌ CS(=O)(=O)C1CCCCN1 + carbon dioxide, O=C=O: loss of carbon dioxide | -27 | -71 | 12.5
- CS(=O)(=O)C1CCCC(C(=O)O)N1 + methane, C ⇌ CC1CCCC(S(C)(=O)=O)N1 + formic acid, O=CO: exchange of groups with methane | 25 | 18 | -3.1
- CS(=O)(=O)C1CCCC(C(=O)O)N1 + methanol, CO ⇌ COC(=O)C1CCCC(S(C)(=O)=O)N1 + water, O: esterification with methanol | -22 | -15 | 2.7